Deprotonation enthalpy by substituent (computed, gas phase, 298.15 K, ±0.02 eV):

{"substituent": "nitro", "molecule": "CC(=O)Nc1cc([N+](=O)[O-])n[nH]1", "product": "CC(=O)Nc1cc([N+](=O)[O-])n[n-]1", "deprotonation_enthalpy_ev": 14.172}
{"substituent": "methylsulfonyl", "molecule": "CC(=O)Nc1cc(S(C)(=O)=O)n[nH]1", "product": "CC(=O)Nc1cc(S(C)(=O)=O)n[n-]1", "deprotonation_enthalpy_ev": 14.238}
{"substituent": "carboxy", "molecule": "CC(=O)Nc1cc(C(=O)O)n[nH]1", "product": "CC(=O)Nc1cc(C(=O)O)n[n-]1", "deprotonation_enthalpy_ev": 14.242}
{"substituent": "formyl", "molecule": "CC(=O)Nc1cc(C=O)n[nH]1", "product": "CC(=O)Nc1cc(C=O)n[n-]1", "deprotonation_enthalpy_ev": 14.436}
{"substituent": "trifluoromethyl", "molecule": "CC(=O)Nc1cc(C(F)(F)F)n[nH]1", "product": "CC(=O)Nc1cc(C(F)(F)F)n[n-]1", "deprotonation_enthalpy_ev": 14.471}
{"substituent": "carbamoyl", "molecule": "CC(=O)Nc1cc(C(N)=O)n[nH]1", "product": "CC(=O)Nc1cc(C(N)=O)n[n-]1", "deprotonation_enthalpy_ev": 14.544}
{"substituent": "methoxycarbonyl", "molecule": "COC(=O)c1cc(NC(C)=O)[nH]n1", "product": "COC(=O)c1cc(NC(C)=O)[n-]n1", "deprotonation_enthalpy_ev": 14.581}
{"substituent": "ethynyl", "molecule": "C#Cc1cc(NC(C)=O)[nH]n1", "product": "C#Cc1cc(NC(C)=O)[n-]n1", "deprotonation_enthalpy_ev": 14.671}
{"substituent": "hydroxymethyl", "molecule": "CC(=O)Nc1cc(CO)n[nH]1", "product": "CC(=O)Nc1cc(CO)n[n-]1", "deprotonation_enthalpy_ev": 14.727}
{"substituent": "fluoro", "molecule": "CC(=O)Nc1cc(F)n[nH]1", "product": "CC(=O)Nc1cc(F)n[n-]1", "deprotonation_enthalpy_ev": 14.745}
{"substituent": "acetoxy", "molecule": "CC(=O)Nc1cc(OC(C)=O)n[nH]1", "product": "CC(=O)Nc1cc(OC(C)=O)n[n-]1", "deprotonation_enthalpy_ev": 14.775}
{"substituent": "vinyl", "molecule": "C=Cc1cc(NC(C)=O)[nH]n1", "product": "C=Cc1cc(NC(C)=O)[n-]n1", "deprotonation_enthalpy_ev": 14.819}
{"substituent": "benzyl", "molecule": "CC(=O)Nc1cc(Cc2ccccc2)n[nH]1", "product": "CC(=O)Nc1cc(Cc2ccccc2)n[n-]1", "deprotonation_enthalpy_ev": 14.845}
{"substituent": "aminomethyl", "molecule": "CC(=O)Nc1cc(CN)n[nH]1", "product": "CC(=O)Nc1cc(CN)n[n-]1", "deprotonation_enthalpy_ev": 14.881}
{"substituent": "tert-butyl", "molecule": "CC(=O)Nc1cc(C(C)(C)C)n[nH]1", "product": "CC(=O)Nc1cc(C(C)(C)C)n[n-]1", "deprotonation_enthalpy_ev": 14.967}
{"substituent": "cyclopropyl", "molecule": "CC(=O)Nc1cc(C2CC2)n[nH]1", "product": "CC(=O)Nc1cc(C2CC2)n[n-]1", "deprotonation_enthalpy_ev": 14.971}
{"substituent": "isopropyl", "molecule": "CC(=O)Nc1cc(C(C)C)n[nH]1", "product": "CC(=O)Nc1cc(C(C)C)n[n-]1", "deprotonation_enthalpy_ev": 14.988}
{"substituent": "dimethylamino", "molecule": "CC(=O)Nc1cc(N(C)C)n[nH]1", "product": "CC(=O)Nc1cc(N(C)C)n[n-]1", "deprotonation_enthalpy_ev": 14.990}
{"substituent": "H", "molecule": "CC(=O)Nc1ccn[nH]1", "product": "CC(=O)Nc1ccn[n-]1", "deprotonation_enthalpy_ev": 14.992}
{"substituent": "methoxy", "molecule": "COc1cc(NC(C)=O)[nH]n1", "product": "COc1cc(NC(C)=O)[n-]n1", "deprotonation_enthalpy_ev": 15.004}